# (BeO)8 clusters (±0.5 kcal/mol), calculated

| isomer | shape | neighbours per atom | relative energy (kcal/mol) |
| --- | --- | --- | --- |
| A | compact | 3.0 | 0 |
| B | compact | 3.0 | 9 |
| C | compact | 2.8 | 21 |
| D | compact | 2.8 | 23 |
| E | compact | 2.8 | 26 |
| F | round | 2.5 | 28 |
| G | compact | 2.9 | 35 |
| H | compact | 2.9 | 37 |

Isomer A (Å):
16
Be8O8
O      -2.088      0.668     -0.167
O       2.362      0.601     -0.704
O      -0.060      0.446     -1.991
Be      2.135     -0.970     -0.503
O       1.387     -0.963      0.849
O       0.080      1.426      0.562
Be     -0.743      1.115     -0.802
Be     -1.867     -0.825      0.142
O       1.532     -1.359     -1.866
Be     -1.167      0.719      1.140
O      -1.235     -0.747      1.609
Be      1.375      0.621      0.496
Be      0.006     -1.144     -1.668
O      -0.834     -1.747     -0.546
Be      1.469      0.239     -1.905
Be     -0.066     -1.431      0.848

Neighbours:
Be: 8 with 3 O
O: 8 with 3 Be

Isomer B (Å):
Be 1.498 0.729 -0.032
O 0.620 1.970 0.024
Be -0.820 1.942 0.511
O -2.080 1.097 0.411
Be -2.063 -0.422 0.480
O -1.264 -1.614 -0.022
Be 0.256 -1.634 -0.060
O 1.436 -0.742 -0.410
O 1.916 0.600 1.565
Be 0.844 1.676 1.637
O -0.571 1.898 2.147
Be -1.675 0.862 1.998
O -1.906 -0.636 2.113
Be -0.913 -1.664 1.595
O 0.582 -1.934 1.534
Be 1.606 -0.851 1.233

Neighbours:
Be: 8 with 3 O
O: 8 with 3 Be

Isomer C (Å):
16
Be8O8
Be      1.791      0.371     -0.223
O       1.296      1.810     -0.257
Be     -0.200      2.096      0.060
O      -1.470      1.649     -0.549
Be     -1.746      0.265     -0.531
O      -1.479     -1.145     -0.217
Be     -0.013     -1.627     -0.180
O       1.347     -1.045     -0.547
O       2.063      0.226      1.414
Be      1.340      1.565      1.317
O      -0.043      2.117      1.723
Be     -1.062      1.173      2.203
O      -1.729     -0.068      2.271
Be     -1.208     -1.166      1.431
O       0.154     -1.917      1.378
Be      1.423     -1.119      1.115

Neighbours:
Be: 6 with 3 O, 2 with 2 O
O: 6 with 3 Be, 2 with 2 Be

* * *

# (KCl)2 clusters (±0.5 kcal/mol)

| isomer | shape | neighbours per atom | relative energy (kcal/mol) |
| --- | --- | --- | --- |
| A | flat | 2.0 | 0 |
| B | flat | 1.5 | 24 |

Isomer A (Å):
4
K2Cl2
Cl      1.815     -2.253     -2.320
K       2.416     -3.178     -4.951
K       4.469     -3.054     -1.640
Cl      5.072     -3.980     -4.272

Neighbours:
Cl: 2 with 2 K
K: 2 with 2 Cl

Isomer B (Å):
atom,x,y,z
Cl,1.687,-1.607,-0.514
Cl,3.298,-0.961,4.823
K,2.540,-0.762,2.198
K,0.908,-3.429,-2.370

Neighbours:
Cl: 1 with 2 K, 1 with 1 K
K: 1 with 2 Cl, 1 with 1 Cl